# Proton affinities (calculated, gas phase, 298.15 K, ±2 kJ/mol)

## CC(=O)Nc1ccnc(C=O)c1

ion formed,atom,proton affinity (kJ/mol)
CC(=O)Nc1cc[nH+]c(C=O)c1,N,945.3
CC(=O)Nc1ccnc(C=[OH+])c1,O,860.6
CC(=[OH+])Nc1ccnc(C=O)c1,O,843.6

## CC(=O)Nc1ccnc(CN)c1

ion formed,atom,proton affinity (kJ/mol)
CC(=O)Nc1cc[nH+]c(CN)c1,N,1005.3
CC(=O)Nc1ccnc(C[NH3+])c1,N,971.7
CC(=[OH+])Nc1ccnc(CN)c1,O,873.5

## CC(=O)Nc1ccnc(Cl)c1

ion formed,atom,proton affinity (kJ/mol)
CC(=O)Nc1cc[nH+]c(Cl)c1,N,937.8
CC(=[OH+])Nc1ccnc(Cl)c1,O,843.8

## CC(=O)Nc1ccnc(F)c1

ion formed,atom,proton affinity (kJ/mol)
CC(=O)Nc1cc[nH+]c(F)c1,N,922.5
CC(=[OH+])Nc1ccnc(F)c1,O,842.3

## CC(=O)Nc1ccnc(N(C)C)c1

ion formed,atom,proton affinity (kJ/mol)
CC(=O)Nc1cc[nH+]c(N(C)C)c1,N,998.2
CC(=O)Nc1ccnc([NH+](C)C)c1,N,953.4
CC(=[OH+])Nc1ccnc(N(C)C)c1,O,896.1

## CC(=O)Nc1ccnc(N)c1

ion formed,atom,proton affinity (kJ/mol)
CC(=O)Nc1cc[nH+]c(N)c1,N,975.7
CC(=O)Nc1ccnc([NH3+])c1,N,892.5
CC(=[OH+])Nc1ccnc(N)c1,O,870.3